# Calculated conformers of C=C[C@@H]1CCO[C@@H]2C[C@@H](N)NC[C@@H]12 (gas phase, atoms numbered as in the SMILES, hydrogens last, from a machine-learned potential, ±0.4 kJ/mol)

| conformer | shape | energy above the lowest (kJ/mol) |
| --- | --- | --- |
| 1 | C1-C2-C3-C4 -118°; C8-C9-N10-H26 174°; C2 on C3 equatorial; C8 on C7 equatorial; C12 on C13 equatorial; O6 on C7 equatorial; N10 on C9 axial; C3 on C13 equatorial | 0.00 |
| 2 | C1-C2-C3-C4 9°; C8-C9-N10-H26 -60°; C2 on C3 equatorial; C8 on C7 equatorial; C12 on C13 equatorial; O6 on C7 equatorial; N10 on C9 axial; C3 on C13 equatorial | 0.85 |
| 3 | C1-C2-C3-C4 8°; C8-C9-N10-H26 172°; C2 on C3 equatorial; C8 on C7 equatorial; C12 on C13 equatorial; O6 on C7 equatorial; N10 on C9 axial; C3 on C13 equatorial | 4.55 |
| 4 | C1-C2-C3-C4 104°; C8-C9-N10-H26 173°; C2 on C3 equatorial; C8 on C7 equatorial; C12 on C13 equatorial; O6 on C7 equatorial; N10 on C9 axial; C3 on C13 equatorial | 5.94 |
| 5 | C1-C2-C3-C4 -118°; C8-C9-N10-H26 67° | 16.02 |